## Geometry (computed, gas phase, Å, at the energy minimum)

50
C15H27ClN3O2PS
H -3.26 4.65 -1.70
H -3.13 0.56 -1.93
H 0.30 -0.23 2.33
H 0.89 -0.97 4.56
H 0.19 -4.04 -0.47
C 1.19 1.86 1.19
C -1.35 1.73 -1.81
C 0.94 0.62 -1.57
O 2.30 1.80 0.72
N 2.18 1.85 3.47
H -1.22 -0.45 -3.31
H -1.20 -2.35 -1.16
C 0.05 1.79 -1.16
H 1.81 -3.92 -1.19
H 0.33 2.70 2.93
C -1.57 -4.56 -2.70
C -2.58 3.89 -2.08
H -0.79 1.27 0.75
S 0.59 -0.91 -0.68
C -0.07 1.98 0.35
H -2.18 -4.25 -3.54
H 0.92 -5.45 -1.25
H 2.99 0.63 4.96
H -0.85 0.70 3.28
C 0.95 1.83 2.69
H -2.11 0.09 -0.58
C 2.39 0.52 4.06
C -2.26 2.83 -1.35
Cl 0.86 3.27 -1.84
H 1.98 0.87 -1.34
H 0.87 0.44 -2.64
C 0.21 0.53 3.11
H -0.48 2.98 0.55
N 3.05 -0.48 3.24
P 0.14 -3.96 -2.95
H -2.70 2.71 -0.36
H -1.19 1.86 -2.89
H -1.53 -5.65 -2.68
H -2.16 4.05 -3.06
C 0.82 -4.36 -1.30
C -2.09 0.38 -1.63
H 2.96 2.11 2.87
H 2.60 -0.56 2.33
O -0.05 -2.31 -2.88
H -2.03 -4.22 -1.77
H 4.01 -0.20 3.05
C -0.67 -1.65 -1.81
H 0.60 0.65 5.23
N -1.58 -0.73 -2.41
C 0.96 0.10 4.37

Structure: C=C[C@@H]1CN[C@@H](OP(C)C)SC[C@]1(Cl)CC(=O)[C@H]1CC[C@@H](N)N1

49
C15H25N6O2P
H -0.71 -1.50 1.50
C 0.43 -4.09 1.83
N -2.42 -0.58 -2.67
H -1.20 2.13 -2.50
H -1.94 3.60 -3.11
C 1.95 -2.37 2.90
C -3.85 0.81 -1.68
C -1.00 5.51 -0.89
H 1.51 -2.23 -0.39
H 0.00 5.59 -1.31
C 1.53 -3.10 1.62
O 4.16 -1.19 -0.07
H 0.53 -4.72 2.71
C -2.71 -0.00 -1.51
N 2.82 -1.31 2.37
C 0.01 -1.09 0.79
O -0.09 3.28 0.02
H 2.50 -3.01 3.59
H -0.85 -1.82 -1.02
N -3.38 -0.12 -3.48
H -1.90 0.62 0.19
C 0.84 1.44 0.85
H -0.04 -0.28 -1.21
H -1.36 -5.03 1.26
H 1.07 -1.98 3.41
H 3.67 0.67 0.70
H 1.75 2.03 0.79
H 4.35 -1.62 0.77
H -4.37 1.43 -0.98
N -1.99 -0.23 -0.35
H -1.70 6.02 -1.55
H -0.78 -3.68 0.15
C -0.62 -4.27 1.04
C 3.20 -0.21 0.24
N -4.25 0.71 -2.95
H 3.00 -0.58 3.05
H -1.04 5.99 0.08
C -0.69 -0.86 -0.53
C 0.86 0.06 1.42
H 0.67 0.14 2.49
H 2.74 0.11 -0.69
H -3.43 -0.40 -4.44
P -1.51 3.77 -0.75
C -1.16 3.22 -2.45
H -0.18 3.57 -2.79
H 2.41 -3.64 1.27
C 1.29 -1.95 0.64
N -0.27 1.96 0.49
C 2.16 -0.78 1.18

Structure: C=C[C@@H]1CN[C@@]2(CO)[C@@H]1[C@H](CNc1cn[nH]n1)[C@@H]2/C=N/OP(C)C

49
C15H25N6O2P
C -1.87 -0.49 2.01
H -3.20 -0.29 -1.94
H 0.83 2.65 -0.68
H -0.02 -0.86 2.66
H -0.38 0.60 -0.01
H -0.82 -1.85 -0.00
N -0.67 -1.19 1.96
H 3.60 -1.43 -0.30
H 4.11 -0.49 -1.71
H 4.66 1.12 -0.01
H 1.56 2.90 3.72
H 0.74 -2.12 0.77
N 2.78 1.79 -0.92
C -3.26 -0.66 -2.96
C 1.82 2.63 -0.20
P -2.14 -2.07 -3.21
H 2.17 3.65 -0.11
H -2.11 0.27 4.11
O 4.74 0.17 0.15
H -3.64 -3.60 -2.09
H 2.12 -0.20 1.52
H 2.78 1.97 -1.91
H -0.29 3.04 3.78
H -0.45 2.20 1.52
H -3.02 0.14 -3.66
C -2.71 -3.11 -1.81
N -3.72 0.30 1.45
H 2.21 -2.11 -1.98
C 1.72 0.45 0.74
N -2.68 -0.38 0.96
C 3.76 -0.41 -0.67
N 0.31 -2.10 -2.55
O -0.84 -1.29 -2.48
H 2.62 2.12 1.72
H -4.51 0.54 0.89
H -4.28 -0.99 -3.17
C 1.22 -0.19 -1.31
C 2.48 0.39 -0.62
H -2.86 -2.52 -0.91
C -0.07 -1.40 0.65
C 0.60 2.77 3.23
C 1.71 1.92 1.15
C 0.53 2.32 1.98
C -2.46 0.16 3.11
N -3.64 0.65 2.72
H -1.97 -3.89 -1.62
H 0.79 0.51 -2.04
C 0.45 -0.11 0.05
C 1.29 -1.53 -1.96

Structure: C=C[C@@H]1CN[C@@]2(CO)[C@@H]1[C@H](CNc1cn[nH]n1)[C@@H]2/C=N\OP(C)C

49
C15H25N6O2P
N 4.41 -0.94 0.18
C 0.74 0.24 1.13
H 3.26 -0.96 3.25
H -1.98 1.95 -1.33
H 2.00 1.10 2.65
H 0.16 -1.82 3.10
H -3.03 1.40 -5.21
H -2.71 -2.04 1.31
H -2.20 -0.79 -0.85
H -1.98 2.16 -4.00
N 4.83 -2.04 0.79
H -2.01 -0.81 5.00
C -0.74 -1.29 3.39
P -1.60 -0.25 -4.21
C -2.59 1.29 -4.22
H 3.13 1.16 -0.06
H -1.01 -2.05 0.83
C -1.47 -0.55 2.32
H 0.66 1.29 -0.82
C -1.12 -1.32 4.67
C -0.25 0.28 -5.32
O -3.00 2.23 0.46
H -3.40 1.21 -3.50
C -1.81 1.98 -0.25
H -0.63 0.31 -6.34
N 3.13 0.92 0.92
C 0.26 0.40 -0.33
N -2.17 -0.40 0.09
H 0.56 -0.45 -5.28
C -1.19 0.67 0.20
H -1.12 2.80 -0.03
C 3.72 -1.11 2.29
H -2.38 -0.11 2.74
H 5.41 -2.71 0.32
C 3.70 -0.32 1.12
N 4.45 -2.21 2.04
O -0.89 0.09 -2.72
N -0.06 -1.00 -2.35
C -0.67 0.59 1.66
C 1.85 1.17 1.57
H 1.12 -1.59 -0.88
H 0.13 1.26 -5.05
H 1.57 2.21 1.36
C -1.85 -1.40 1.11
H -3.46 1.38 0.48
H -0.72 1.52 2.22
H 1.03 -0.79 1.35
H -0.55 -1.87 5.41
C 0.47 -0.79 -1.21

Structure: C=C[C@@H]1CN[C@@]2(CO)[C@@H]1[C@H](CNc1cn[nH]n1)[C@H]2/C=N\OP(C)C

42
C11H24N6O
H -1.13 -3.20 0.08
O -0.76 2.40 1.52
C 0.87 -2.39 0.26
H 3.33 2.42 0.88
C 0.93 0.08 0.74
H 0.05 2.43 -1.27
N 2.67 -1.65 -2.03
H 1.07 2.09 0.76
N -1.37 -1.58 2.08
C -2.53 0.05 -0.94
H -1.64 -2.55 2.15
C 1.60 -1.09 0.01
H 0.98 -2.66 1.31
H 1.95 0.18 -1.51
N -1.25 1.04 1.54
H -2.97 2.53 -1.79
C -0.96 2.05 -1.29
H 1.35 -3.17 -0.34
H -1.71 3.86 -2.03
H 3.65 0.74 0.48
H -3.24 -0.61 0.84
H 2.44 -1.72 -3.01
H 1.04 -0.15 1.81
C -1.94 2.85 -1.72
H -0.91 0.73 2.45
C -0.60 0.20 0.52
N 1.62 1.33 0.41
H 3.59 -1.23 -1.96
C -1.32 -1.18 0.69
C 2.95 1.41 0.99
H -0.47 0.05 -1.58
H -0.70 -2.06 -1.17
H -3.27 0.82 -0.75
N 1.69 -0.80 -1.42
N -2.65 -0.99 0.10
C -1.10 0.61 -0.88
H 2.97 1.14 2.06
C -0.60 -2.27 -0.10
H -2.08 -1.04 2.58
H -2.74 -0.37 -1.93
H -1.45 2.86 1.02
H 2.61 -1.18 0.42

Structure: C=C[C@@H]1CN[C@@]2(N)CC[C@@H](NN)[C@@H](NC)[C@@]12NO

42
C11H24N6O
H 1.89 -1.72 2.18
C -1.84 -0.23 0.16
H -2.46 1.07 1.59
H 1.82 1.34 3.49
H -2.20 1.08 -2.80
N 1.99 -2.02 1.22
H 1.06 -1.76 -0.59
C 1.94 1.03 2.45
C 1.56 1.29 -2.89
H 2.22 1.91 1.86
H 3.24 -0.66 0.35
N -2.50 0.07 1.41
H 2.10 2.09 -3.36
H -2.02 -0.39 2.18
N 0.69 0.41 2.00
N -0.72 1.95 0.27
H -0.05 1.08 2.13
N -2.70 0.25 -0.93
C 0.71 0.04 0.58
O -1.65 2.68 -0.57
H 2.76 0.32 2.41
H 3.59 -2.23 0.08
C -1.91 0.24 -2.17
H 0.15 2.44 0.08
C 0.34 1.47 -2.38
C 0.87 -1.49 0.46
H 0.08 -0.55 -1.89
H -2.03 -0.68 -2.74
H -1.43 -2.03 -0.95
C -0.44 0.39 -1.70
H -2.51 -2.24 0.43
C -0.40 -2.19 0.92
H -0.55 -1.97 1.98
C -0.54 0.56 -0.16
H -0.13 2.44 -2.43
H 1.57 0.53 0.08
H -0.26 -3.27 0.84
H -3.55 -0.30 -0.99
H 2.04 0.32 -2.85
N 3.28 -1.58 0.78
H -2.41 2.07 -0.61
C -1.60 -1.74 0.09

Structure: C=C[C@@H]1CN[C@@]2(N)CC[C@H](NN)[C@H](NC)[C@@]12NO